**Geometry and vibrations of CC[C@]1(C(F)(F)F)O[C@@](F)(S(N)(=O)=O)O[C@]1(N(C)C)S(C)(=O)=O, C9H16F4N2O6S2 (computed, gas phase, Å, at the energy minimum)**

39
CC[C@]1(C(F)(F)F)O[C@@](F)(S(N)(=O)=O)O[C@]1(N(C)C)S(C)(=O)=O
H 2.110 1.243 -1.488
H -0.771 -2.469 0.923
H -0.335 3.214 2.972
C -1.119 -1.529 1.349
H 2.529 -2.284 -1.277
H -0.535 -2.110 3.373
H -1.895 -0.401 -3.804
O -0.616 0.838 1.409
F 2.173 0.215 1.228
F -1.888 2.152 0.149
N 1.268 -0.651 -1.156
O 0.018 4.212 -0.211
O -0.044 1.197 -0.725
O 1.601 2.906 1.205
C 1.239 -0.620 1.653
H 1.213 -2.326 -2.470
C -0.130 -0.434 0.955
S 0.287 3.290 0.833
H 1.800 0.329 -2.980
H -1.628 -0.727 3.299
H -2.232 -2.349 2.976
C 0.046 -0.209 -0.598
C 2.101 0.252 -1.928
F 1.682 -1.871 1.489
F 1.107 -0.411 2.966
O -2.632 -0.198 -1.142
H 0.883 -2.682 -0.781
C -1.027 -0.176 -3.189
C -1.382 -1.684 2.843
H -0.145 -0.678 -3.575
H -0.885 0.897 -3.107
C 1.475 -2.059 -1.441
H 3.116 -0.142 -1.897
S -1.434 -0.838 -1.601
C -0.620 1.750 0.392
H -2.056 -1.284 0.856
N -0.473 3.805 2.166
H -1.426 4.099 2.010
O -1.377 -2.270 -1.678

Frequencies (harmonic, cm-1): 22, 48, 69, 73, 77, 86, 93, 106, 120, 147, 162, 166, 182, 194, 202, 216, 220, 225, 241, 249, 259, 271, 288, 295, 313, 319, 329, 331, 353, 361, 371, 392, 434, 466, 473, 489, 502, 516, 538, 547, 552, 565, 599, 617, 664, 676, 723, 760, 794, 855, 869, 898, 921, 969, 972, 994, 1003, 1017, 1076, 1082, 1097, 1115, 1131, 1137, 1146, 1152, 1161, 1178, 1186, 1199, 1202, 1224, 1251, 1268, 1300, 1310, 1344, 1360, 1373, 1382, 1420, 1431, 1454, 1455, 1457, 1468, 1481, 1486, 1494, 1509, 1514, 1514, 1520, 1538, 1591, 2987, 3000, 3060, 3064, 3080, 3082, 3091, 3130, 3134, 3154, 3169, 3170, 3171, 3189, 3542, 3664
Zero-point energy: 178.5 kcal/mol
Entropy at 298.15 K (vibrations below 60 cm^-1 counted as 60): 683.9 J/(mol K)
Rotational constants (GHz): 0.313, 0.236, 0.199